**Calculated bond strengths of CC(=O)CC(Br)CCC1CC1 (gas phase, 298.15 K, from a machine-learned potential, ±0.5 kcal/mol)**

bond	radicals formed	bond dissociation enthalpy (kcal/mol)
C-H	CC(=O)CC(Br)CCC1[CH]C1 + hydrogen atom, [H]	108.9
C-H	CC(=O)CC(Br)CC[C]1CC1 + hydrogen atom, [H]	106.4
C-C	[CH2]CC(Br)CC(C)=O + [CH]1CC1	99.2
C-H	CC(=O)C[C](Br)CCC1CC1 + hydrogen atom, [H]	97.8
C-H	[CH2]C(=O)CC(Br)CCC1CC1 + hydrogen atom, [H]	97.0
C-H	CC(=O)CC(Br)C[CH]C1CC1 + hydrogen atom, [H]	96.9
C-H	CC(=O)CC(Br)[CH]CC1CC1 + hydrogen atom, [H]	96.1
C-H	CC(=O)[CH]C(Br)CCC1CC1 + hydrogen atom, [H]	91.7
C-C	CC(=O)C[CH]Br + [CH2]CC1CC1	90.5
C-C	[CH2]C(Br)CC(C)=O + [CH2]C1CC1	85.7
C-C	methyl radical, [CH3] + O=[C]CC(Br)CCC1CC1	85.0
C-C	[CH2]C(C)=O + Br[CH]CCC1CC1	83.9
C-C	acetyl radical, C[C]=O + [CH2]C(Br)CCC1CC1	81.5
C-Br	CC(=O)C[CH]CCC1CC1 + bromine atom, [Br]	72.1